## Bonds broken and formed (computed, isolated molecules, 298.15 K, bond dissociation enthalpies in kJ/mol, ±2 kJ/mol)

CSCC=CCN=[N+]=[N-] + hydrogen fluoride (F) -> CSCC=CF + methyl azide (CN=[N+]=[N-])
Broken: C-C in CSCC=CCN=[N+]=[N-] 390, F-H in hydrogen fluoride (F) 570
Formed: C-F in CSCC=CF 519, C-H in methyl azide (CN=[N+]=[N-]) 384
ΔH = 960 - 903 = 57 kJ/mol